Deprotonation enthalpies of C(#Cc1ccns1)c1nc[nH]n1, computed (gas phase, 298.15 K, machine-learned potential, ±2 kJ/mol)

ion formed: atom, deprotonation enthalpy (kJ/mol)
C(#Cc1ccns1)c1nc[n-]n1: N, 1378.4